## Calculated conformers of C=C(F)/C=C/c1ccc([N+](=O)[O-])cc1 (gas phase, atoms numbered as in the SMILES, hydrogens last, from a machine-learned potential, ±0.1 kcal/mol)

conformer	shape	relative energy (kcal/mol)
1	C1-C2-C4-C5 180°; C4-C5-C6-C7 0°; C8-C9-N10-O11 180°	0.00
2	C1-C2-C4-C5 -27°; C4-C5-C6-C7 168°; C8-C9-N10-O11 178°	3.04